Computed enthalpies of isomers (gas phase, 298.15 K, machine-learned potential, ±1.6 kJ/mol)

C15H21N5O2S

isomer: enthalpy above the lowest of these (kJ/mol)
- O=C(Nc1cnc2c(n1)SCC2)N[C@]12CCCN[C@@H]1CCCO2: 0.0
- O=C(Nc1cnc2c(n1)SCC2)N[C@]12CCCN[C@H]1CCCO2: 32.7

C10H10

- C=CC(=C)c1ccccc1: 0.0
- C#Cc1ccc(C)cc1C: 35.4
- C#Cc1ccc(CC)cc1: 49.8
- C#CC1=C[C@H]2C=CC[C@@H]1C2: 160.1
- C#CC1=CCC[C@H]1C#CC: 259.4
- C#CCCC=C=CC#CC: 381.1